Bonds broken and formed (calculated, isolated molecules, 298.15 K, bond dissociation enthalpies in kJ/mol, machine-learned potential, ±2 kJ/mol)

O=Cc1cc(F)on1 + chlorine, ClCl → hydrogen chloride, Cl + O=Cc1noc(F)c1Cl: ΔH -85.6 kJ/mol
  broken: H-C in O=Cc1cc(F)on1 521.2, Cl-Cl in chlorine, ClCl 242.0
  formed: H-Cl in hydrogen chloride, Cl 431.1, C-Cl in O=Cc1noc(F)c1Cl 417.7